## Heats of reaction (calculated, gas phase, 298.15 K, machine-learned potential, ±0.02 eV)

reaction: type | heat of reaction (eV) | Gibbs energy of reaction (eV) | log10 K
CCC(N)(O)CCC#N = CCC(N)=CCC#N + O: loss of water | 0.503 | -0.023 | 0.4
CCC(N)(O)CCC#N + ClCl = CCC(N)(O)C(Cl)CC#N + Cl: chlorination of a saturated carbon | -1.258 | -1.228 | 20.8
CCC(N)(O)CCCO + C = CC + CC(N)(O)CCCO: exchange of groups with methane | 0.154 | 0.087 | -1.5
CCC(N)(O)CCCO + ClCl = CC(Cl)C(N)(O)CCCO + Cl: chlorination of a saturated carbon | -1.380 | -1.340 | 22.6
COC(=O)C(N)(O)CN + O = CO + NCC(N)(O)C(=O)O: hydrolysis of the C(=O)-O bond | 0.099 | 0.068 | -1.2
COC(=O)C(N)(O)CN + ClCl = NCC(N)(O)C(=O)OCCl + Cl: chlorination of a saturated carbon | -1.125 | -1.106 | 18.7
COC(=O)CC(N)(O)S + O = CO + NC(O)(S)CC(=O)O: hydrolysis of the C(=O)-O bond | 0.227 | 0.171 | -2.9
COC(=O)CC(N)(O)S + C = CCC(=O)OC + NC(O)S: exchange of groups with methane | 0.356 | 0.210 | -3.5
COC(N)(O)CCC#N + C = C#N + CCCC(N)(O)OC: exchange of groups with methane | 0.473 | 0.465 | -7.9
COC(N)(O)CCC#N + O = COC(N)(O)CCC(N)=O: addition of water to the C≡N bond | -0.799 | -0.280 | 4.7
COCC(C)(N)O + C = CC + COCC(N)O: exchange of groups with methane | 0.344 | 0.292 | -4.9
COCC(C)(N)O + C = CC(N)O + CCOC: exchange of groups with methane | 0.384 | 0.271 | -4.6
COCCC(N)(O)CO + C = CCCOC + NC(O)CO: exchange of groups with methane | 0.451 | 0.308 | -5.2
COCCC(N)(O)CO = COCCC(N)=CO + O: loss of water | 0.588 | 0.050 | -0.8
COCCC(N)O + ClCl = COCC(Cl)C(N)O + Cl: chlorination of a saturated carbon | -1.266 | -1.243 | 21.0
COCCC(N)O + C = CC(N)O + CCOC: exchange of groups with methane | 0.193 | 0.087 | -1.5
CP(C)C(C)(N)O + ClCl = CP(CCl)C(C)(N)O + Cl: chlorination of a saturated carbon | -1.139 | -1.101 | 18.6
CP(C)C(C)(N)O + ClCl = CP(C)C(N)(O)CCl + Cl: chlorination of a saturated carbon | -1.240 | -1.204 | 20.3
CS(=O)C(C)(N)O + ClCl = CC(N)(O)S(=O)CCl + Cl: chlorination of a saturated carbon | -0.988 | -0.978 | 16.5
CS(=O)C(C)(N)O = C=C(N)S(C)=O + O: loss of water | 0.712 | 0.201 | -3.4
CS(=O)CC(N)O + ClCl = CS(=O)C(Cl)C(N)O + Cl: chlorination of a saturated carbon | -1.160 | -1.125 | 19.0
CS(=O)CC(N)O = CS(=O)CC(N)=O + [H][H]: loss of hydrogen from the alcohol | 0.043 | -0.334 | 5.6
CSC(C)(N)O + ClCl = CSC(N)(O)CCl + Cl: chlorination of a saturated carbon | -1.172 | -1.149 | 19.4
CSC(C)(N)O + OO = CS(=O)C(C)(N)O + O: oxidation of the sulfur atom with hydrogen peroxide | -2.414 | -2.327 | 39.3